Deprotonation enthalpies of O=CC1CCN([N+](=O)[O-])C(=O)C1 (calculated, gas phase, 298.15 K, machine-learned potential, ±0.5 kcal/mol)

| ion formed | atom | deprotonation enthalpy (kcal/mol) |
| --- | --- | --- |
| O=C[C-]1CCN([N+](=O)[O-])C(=O)C1 | C | 344.3 |
| O=CC1[CH-]C(=O)N([N+](=O)[O-])CC1 | C | 345.9 |